Electron affinities of radicals, calculated (isolated molecules, 298.15 K, ±0.5 kcal/mol)

radical,anion,electron affinity (kcal/mol)
N#C[CH]NCF,N#C[CH-]NCF,32.1
C=CC1CC[C](C(=O)O)C1,C=CC1CC[C-](C(=O)O)C1,36.0
CC[CH]C(=O)N(C)CC=O,CC[CH-]C(=O)N(C)CC=O,40.9
[NH]C(CCO)CC(F)(F)F,[NH-]C(CCO)CC(F)(F)F,45.9
CCCC(=O)N(C)[CH]C=O,CCCC(=O)N(C)[CH-]C=O,49.4
[CH2]C(=O)c1cccc(C=CCC(F)(F)F)c1,[CH2-]C(=O)c1cccc(C=CCC(F)(F)F)c1,51.9
NC(CC[O])CC(F)(F)F,NC(CC[O-])CC(F)(F)F,54.8
N#CC[N]CF,N#CC[N-]CF,54.9
[O]OC(=O)Cc1ccc([N+](=O)[O-])cc1,O=C(Cc1ccc([N+](=O)[O-])cc1)O[O-],70.6
O=C([CH]c1ccc([N+](=O)[O-])cc1)OO,O=C([CH-]c1ccc([N+](=O)[O-])cc1)OO,72.8
C=CC1CCC(C([O])=O)C1,C=CC1CCC(C(=O)[O-])C1,80.5